Distorted molecules, calculated positions (Å) and forces (kJ/mol/Å, ±0.9). Atoms in the order of the SMILES, hydrogens last

C#CCCN(C)/C=C\CC#N

Energy above the relaxed shape: 37.1 kJ/mol

23
positions, forces
C -2.329 -2.030 0.038 -0.7 -0.4 -0.8
C -1.763 -1.338 -0.770 -0.2 -0.6 1.4
C -1.081 -0.490 -1.744 -1.4 0.9 -1.4
C -0.088 0.479 -1.105 -0.4 2.7 -0.3
N 0.972 -0.199 -0.367 4.6 0.9 -0.4
C 1.954 -0.819 -1.240 -2.2 -1.5 -0.8
C 1.560 0.541 0.670 -11.3 -7.6 -3.7
C 0.939 0.951 1.783 -322.2 -347.2 -413.9
C -0.481 0.601 2.131 -1.7 -4.4 -7.6
C -1.410 1.712 1.901 -4.2 3.8 -1.0
N -2.127 2.597 1.698 3.4 -3.9 0.8
H -2.836 -2.644 0.740 0.1 0.3 0.4
H -1.822 0.095 -2.292 1.2 -0.5 0.4
H -0.580 -1.122 -2.478 0.4 -0.1 -0.6
H -0.621 1.142 -0.430 0.6 -1.2 -0.5
H 0.341 1.107 -1.900 -0.5 -1.4 1.3
H 1.470 -1.545 -1.890 0.5 1.3 0.3
H 2.685 -1.353 -0.640 0.9 0.0 0.2
H 2.475 -0.082 -1.866 0.0 0.0 -0.6
H 2.616 0.769 0.553 0.7 0.4 0.1
H 1.430 1.479 2.402 333.5 359.3 424.0
H -0.550 0.325 3.183 0.3 -0.2 2.2
H -0.815 -0.250 1.538 -1.7 -0.5 0.3

CC(C)[C@](O)(C#N)CBr

Energy above the relaxed shape: 734.0 kJ/mol

19
positions, forces
C 1.602 -0.841 -0.238 1057.5 1218.0 205.9
C 0.712 0.268 -0.375 -250.3 -138.6 -71.1
C 0.167 -0.123 -1.709 -449.3 289.6 -239.8
C -0.382 0.056 0.585 -182.0 255.0 572.1
O 0.284 0.301 1.987 821.4 -425.5 -1043.2
C -1.089 -1.233 0.761 510.4 1690.5 -140.9
N -1.290 -2.261 0.778 -401.1 -1702.7 50.8
C -1.378 1.214 0.480 -346.0 -356.9 -94.1
Br -2.782 1.189 1.918 87.5 30.0 7.0
H 2.645 -0.490 -0.850 -267.8 -160.0 119.2
H 2.268 -0.559 1.062 -152.2 -74.9 -307.5
H 1.575 -1.724 -0.051 -178.5 -1019.2 122.2
H 0.984 1.339 -0.203 68.1 -124.2 -50.2
H 0.912 -0.239 -2.445 86.7 21.4 -77.9
H -0.402 -1.125 -1.704 52.7 172.9 21.2
H -0.638 0.920 -2.152 201.9 -329.4 93.1
H -0.260 0.548 2.541 -878.1 366.4 810.7
H -2.174 0.898 -0.289 177.9 117.4 32.4
H -0.899 2.128 0.382 41.0 170.3 -9.8

COc1ccc(/C=C\[C@H](O)C(N)=O)cc1

Energy above the relaxed shape: 1096.3 kJ/mol

28
positions, forces
C -1.965 4.024 1.254 -388.6 354.5 408.8
O -1.349 3.436 2.324 189.5 -601.1 -166.8
C -0.799 2.165 1.763 525.0 -113.0 451.2
C 0.095 1.342 2.899 -87.4 -42.3 -722.9
C 0.956 0.267 2.351 -847.9 1344.9 -683.2
C 0.909 0.084 1.028 39.3 -468.1 -693.4
C 1.486 -1.113 0.461 837.7 -625.1 149.7
C 1.513 -2.208 -0.459 -1177.0 1400.8 335.4
C 0.187 -2.249 -1.170 -43.6 300.6 -290.9
O -0.303 -3.475 -1.393 -168.9 -423.7 298.3
C 0.392 -1.789 -2.710 98.1 -199.7 63.7
N 0.462 -2.820 -3.627 101.8 518.2 -32.2
O 0.704 -0.683 -3.018 -4.6 222.0 -24.6
C 0.302 0.625 -0.124 -191.4 643.2 1290.5
C -0.310 1.855 0.483 -414.5 196.8 -510.2
H -1.272 4.383 0.616 221.4 207.2 -186.2
H -2.521 4.807 2.064 67.3 -84.7 -349.7
H -2.636 3.495 0.611 -86.2 -93.0 42.4
H -0.228 1.408 3.861 -29.2 28.7 259.8
H 1.199 -0.230 3.001 551.8 -974.0 1077.7
H 2.601 -1.387 1.004 -242.0 115.0 -63.3
H 2.011 -2.921 -0.596 805.8 -952.0 -127.4
H -0.627 -1.514 -0.759 152.5 -112.4 -36.8
H -0.455 -3.920 -0.492 27.6 79.0 -205.0
H 0.663 -2.636 -4.580 14.7 57.8 -38.9
H 0.226 -3.672 -3.421 -161.9 -533.8 160.1
H 0.320 0.534 -1.065 68.8 -131.5 -661.7
H -0.857 2.492 -0.456 142.0 -114.3 255.9

CC(=O)O/N=C/OC(F)(F)F

Energy above the relaxed shape: 27.0 kJ/mol

15
positions, forces
C 1.148 -0.338 1.967 235.7 -27.4 -71.3
C 0.499 0.960 2.074 -191.9 147.2 26.8
O 0.492 1.701 3.023 26.7 -50.1 -88.5
O -0.336 1.360 0.987 84.5 -30.7 72.5
N -0.323 0.426 -0.064 21.8 -10.2 49.5
C -1.038 0.870 -1.001 4.4 169.4 143.3
O -1.214 0.213 -2.119 -60.2 -51.5 -211.2
C -0.621 -0.971 -2.379 36.0 -135.6 232.3
F 0.710 -0.909 -2.305 -53.0 8.6 -28.4
F -1.005 -1.372 -3.534 -8.0 -1.4 -139.0
F -1.026 -1.930 -1.491 38.7 84.5 -45.3
H 0.482 -1.154 1.847 -76.3 -47.6 -30.5
H 1.717 -0.499 2.879 5.3 11.0 -4.1
H 1.855 -0.338 1.083 -79.5 -9.6 94.3
H -1.536 1.850 -0.989 15.8 -56.8 -0.5

CCc1ccc(OOC)o1

Energy above the relaxed shape: 39.1 kJ/mol

20
positions, forces
C 2.027 2.080 1.962 0.9 -2.4 1.0
C 1.894 1.610 0.521 -1.0 0.8 -8.3
C 0.885 0.531 0.383 46.6 64.0 59.8
C 0.075 -0.129 1.241 -19.8 -23.5 -2.3
C -0.668 -1.100 0.474 115.0 99.2 -111.0
C -0.157 -0.849 -0.800 -547.9 -562.5 72.9
O -0.499 -1.497 -1.992 71.4 75.8 13.1
O -1.576 -2.431 -1.772 22.0 30.0 33.4
C -2.746 -1.776 -2.236 1.5 0.7 6.1
O 0.695 0.042 -0.897 298.4 308.6 -40.5
H 1.086 2.489 2.328 0.3 -0.8 0.0
H 2.316 1.257 2.615 -0.9 1.7 -1.4
H 2.787 2.855 2.041 -0.8 0.5 -0.3
H 1.615 2.447 -0.124 2.1 2.0 2.1
H 2.856 1.246 0.155 3.5 1.6 1.3
H 0.010 0.038 2.301 4.6 5.5 0.5
H -1.389 -1.819 0.813 3.2 -1.7 -22.4
H -2.941 -0.876 -1.652 0.0 -1.3 -0.8
H -3.541 -2.503 -2.078 0.8 0.9 -0.8
H -2.658 -1.537 -3.293 0.3 0.8 -2.3

CC(C)[C@H]1O[C@@H]1c1cccs1

Energy above the relaxed shape: 146.2 kJ/mol

23
positions, forces
C 1.353 0.404 2.353 -6.1 -4.5 2.7
C 1.712 0.747 0.912 4.0 -4.5 -12.8
C 2.203 2.183 0.780 -0.9 3.5 -3.9
C 0.522 0.524 0.024 68.8 41.4 -288.5
O 0.925 0.756 -1.588 -170.2 -293.8 393.3
C 0.301 -0.742 -0.684 31.9 202.3 -43.7
C -1.053 -1.193 -1.062 54.2 43.1 -17.9
C -1.975 -0.530 -1.821 -25.7 8.3 -3.0
C -3.193 -1.253 -1.957 10.0 1.2 2.0
C -3.167 -2.449 -1.299 9.0 5.4 1.1
S -1.665 -2.705 -0.516 4.0 -13.7 -3.4
H 1.029 -0.633 2.446 0.5 -0.2 3.2
H 2.208 0.556 3.010 0.3 -1.5 -2.0
H 0.542 1.042 2.708 -0.3 1.2 0.8
H 2.501 0.073 0.566 -0.5 2.1 1.0
H 3.097 2.343 1.382 -2.3 -3.0 2.9
H 2.439 2.417 -0.257 -3.3 -4.5 3.5
H 1.438 2.882 1.123 -0.8 0.2 1.0
H -0.363 1.114 0.251 5.8 -4.2 -5.6
H 1.044 -1.521 -0.550 20.0 23.0 -32.4
H -1.770 0.428 -2.274 5.2 -2.2 0.4
H -4.043 -0.906 -2.521 -1.9 1.6 -2.3
H -3.942 -3.193 -1.235 -1.8 -1.5 3.3